Geometry, computed (gas phase, Å, at the energy minimum)

41
C13H18F3N3OS3
N -0.010 -0.265 -3.620
C 1.392 0.759 -0.377
C 2.031 1.144 0.969
C -1.813 1.248 3.403
H 2.294 2.908 2.146
H 0.602 -3.005 -0.237
F -1.872 2.209 4.332
H 1.852 2.643 -1.304
H -2.754 -4.233 -0.373
S -3.515 -2.471 -1.891
H -0.305 -0.328 1.524
H -0.249 -4.417 -0.116
H 1.061 3.086 0.917
F -1.360 0.140 4.010
C 0.429 2.083 2.732
C 1.424 -1.463 -2.249
H 1.951 0.301 1.660
H -1.939 0.120 1.065
H 1.644 -2.530 -2.282
C -1.140 -3.018 -1.240
O -1.199 0.142 -4.142
C 1.977 1.581 -1.521
H -1.450 2.498 1.769
H 0.832 1.303 3.384
S 1.832 -1.010 -0.536
H 0.290 2.967 3.354
C -0.946 1.644 2.227
C -1.140 -1.900 -2.148
H 3.097 1.269 0.772
C -2.430 -3.429 -1.013
N -2.355 -1.525 -2.541
C 0.019 -1.178 -2.700
F -3.075 0.995 3.026
H 2.095 -0.946 -2.930
H 1.480 1.364 -2.466
H 3.040 1.361 -1.619
H -1.920 -0.340 -3.682
S -0.405 1.051 -0.432
C -0.930 0.506 1.203
C 1.468 2.393 1.654
N -0.003 -3.653 -0.728
SMILES: C[C@@]1(SC/C(=N/O)c2nscc2N)CCC[C@H](C(F)(F)F)CS1